Effects of one substituent (computed, isolated molecules, 298.15 K, from a machine-learned potential, ±0.6 kcal/mol):

**Bond dissociation enthalpy**

| substituent | molecule | product | bond dissociation enthalpy (kcal/mol) |
| --- | --- | --- | --- |
| amino | Nc1cc2cccc(Cc3ccccc3)c2[nH]1 | NC1=Cc2cccc(Cc3ccccc3)c2[N]1 + [H] | 83.7 |
| fluoro | Fc1cc2cccc(Cc3ccccc3)c2[nH]1 | FC1=Cc2cccc(Cc3ccccc3)c2[N]1 + [H] | 86.8 |
| bromo | Brc1cc2cccc(Cc3ccccc3)c2[nH]1 | BrC1=Cc2cccc(Cc3ccccc3)c2[N]1 + [H] | 90.3 |
| methylthio | CSc1cc2cccc(Cc3ccccc3)c2[nH]1 | CSC1=Cc2cccc(Cc3ccccc3)c2[N]1 + [H] | 90.9 |
| methyl | Cc1cc2cccc(Cc3ccccc3)c2[nH]1 | CC1=Cc2cccc(Cc3ccccc3)c2[N]1 + [H] | 91.5 |
| ethyl | CCc1cc2cccc(Cc3ccccc3)c2[nH]1 | CCC1=Cc2cccc(Cc3ccccc3)c2[N]1 + [H] | 91.9 |
| vinyl | C=Cc1cc2cccc(Cc3ccccc3)c2[nH]1 | C=CC1=Cc2cccc(Cc3ccccc3)c2[N]1 + [H] | 92.1 |
| H | c1ccc(Cc2cccc3cc[nH]c23)cc1 | C1=Cc2cccc(Cc3ccccc3)c2[N]1 + [H] | 92.7 |
| hydroxymethyl | OCc1cc2cccc(Cc3ccccc3)c2[nH]1 | OCC1=Cc2cccc(Cc3ccccc3)c2[N]1 + [H] | 92.7 |
| aminomethyl | NCc1cc2cccc(Cc3ccccc3)c2[nH]1 | NCC1=Cc2cccc(Cc3ccccc3)c2[N]1 + [H] | 93.4 |
| ethynyl | C#Cc1cc2cccc(Cc3ccccc3)c2[nH]1 | C#CC1=Cc2cccc(Cc3ccccc3)c2[N]1 + [H] | 93.4 |
| formyl | O=Cc1cc2cccc(Cc3ccccc3)c2[nH]1 | O=CC1=Cc2cccc(Cc3ccccc3)c2[N]1 + [H] | 95.4 |

**Deprotonation enthalpy**

| substituent | molecule | product | deprotonation enthalpy (kcal/mol) |
| --- | --- | --- | --- |
| trifluoromethyl | FC(F)(F)c1ccc(S)[nH]1 | FC(F)(F)c1ccc(S)[n-]1 | 336.3 |
| acetoxy | CC(=O)Oc1ccc(S)[nH]1 | CC(=O)Oc1ccc(S)[n-]1 | 339.1 |
| bromo | Sc1ccc(Br)[nH]1 | Sc1ccc(Br)[n-]1 | 339.5 |
| acetyl | CC(=O)c1ccc(S)[nH]1 | CC(=O)c1ccc(S)[n-]1 | 340.5 |
| ethynyl | C#Cc1ccc(S)[nH]1 | C#Cc1ccc(S)[n-]1 | 343.4 |
| hydroxymethyl | OCc1ccc(S)[nH]1 | OCc1ccc(S)[n-]1 | 343.8 |
| mercapto | Sc1ccc(S)[nH]1 | Sc1ccc(S)[n-]1 | 344.1 |
| acetamido | CC(=O)Nc1ccc(S)[nH]1 | CC(=O)Nc1ccc(S)[n-]1 | 344.2 |
| tert-butyl | CC(C)(C)c1ccc(S)[nH]1 | CC(C)(C)c1ccc(S)[n-]1 | 348.0 |
| aminomethyl | NCc1ccc(S)[nH]1 | NCc1ccc(S)[n-]1 | 348.3 |
| isopropyl | CC(C)c1ccc(S)[nH]1 | CC(C)c1ccc(S)[n-]1 | 349.5 |
| methyl | Cc1ccc(S)[nH]1 | Cc1ccc(S)[n-]1 | 351.7 |